Bond dissociation enthalpies, computed (isolated molecules, 298.15 K, some bonds left out, ±2 kJ/mol)

**C#CC(Cl)CCc1ccc([N+](=O)[O-])cc1**

bond	radicals formed	bond dissociation enthalpy (kJ/mol)
C-Cl	C#C[CH]CCc1ccc([N+](=O)[O-])cc1 + [Cl]	298.1
C-N	C#CC(Cl)CCc1cc[c]cc1 + O=[N+][O-]	309.2
C-C	C#CC([CH2])Cl + [CH2]c1ccc([N+](=O)[O-])cc1	328.1
C-C	C#C[CH]Cl + [CH2]Cc1ccc([N+](=O)[O-])cc1	331.1
C-H	C#C[C](Cl)CCc1ccc([N+](=O)[O-])cc1 + [H]	359.4
C-H	C#CC(Cl)C[CH]c1ccc([N+](=O)[O-])cc1 + [H]	369.9
C-H	C#CC(Cl)[CH]Cc1ccc([N+](=O)[O-])cc1 + [H]	415.5
C-C	C#CC(Cl)C[CH2] + O=[N+]([O-])c1cc[c]cc1	438.1
C-H	C#CC(Cl)CCc1[c]cc([N+](=O)[O-])cc1 + [H]	475.1
C-H	C#CC(Cl)CCc1c[c]c([N+](=O)[O-])cc1 + [H]	483.0
C-C	[C]#C + O=[N+]([O-])c1ccc(CC[CH]Cl)cc1	501.3
C-H	[C]#CC(Cl)CCc1ccc([N+](=O)[O-])cc1 + [H]	560.0

**C#CCCC(Cl)C(F)F**

bond	radicals formed	bond dissociation enthalpy (kJ/mol)
C-C	C#C[CH2] + [CH2]C(Cl)C(F)F	333.6
C-Cl	C#CCC[CH]C(F)F + [Cl]	353.3
C-H	C#C[CH]CC(Cl)C(F)F + [H]	377.5
C-C	C#CC[CH2] + FC(F)[CH]Cl	381.9
C-C	C#CCC[CH]Cl + F[CH]F	384.0
C-H	C#CCC[C](Cl)C(F)F + [H]	409.6
C-H	C#CC[CH]C(Cl)C(F)F + [H]	421.1
C-H	C#CCCC(Cl)[C](F)F + [H]	422.2
C-F	C#CCCC(Cl)[CH]F + [F]	497.0
C-C	[C]#C + [CH2]CC(Cl)C(F)F	526.8
C-H	[C]#CCCC(Cl)C(F)F + [H]	557.9

**C#CCCC(Cl)S(C)=O**

bond	radicals formed	bond dissociation enthalpy (kJ/mol)
C-S	C#CCC[CH]Cl + C[S]=O	213.9
C-S	C#CCCC(Cl)[S]=O + [CH3]	231.1
C-C	C#C[CH2] + [CH2]C(Cl)S(C)=O	330.1
C-Cl	C#CCC[CH]S(C)=O + [Cl]	342.5
C-H	C#C[CH]CC(Cl)S(C)=O + [H]	378.1
C-C	C#CC[CH2] + CS(=O)[CH]Cl	379.0
C-H	C#CCC[C](Cl)S(C)=O + [H]	402.0
C-H	C#CC[CH]C(Cl)S(C)=O + [H]	415.2
C-H	C#CCCC(Cl)S([CH2])=O + [H]	426.0
C-C	[C]#C + [CH2]CC(Cl)S(C)=O	527.0
C-H	[C]#CCCC(Cl)S(C)=O + [H]	558.3

**C#CCCCC(Cl)C(=O)OC**

bond	radicals formed	bond dissociation enthalpy (kJ/mol)
C-Cl	C#CCCC[CH]C(=O)OC + [Cl]	315.6
C-C	C#C[CH2] + [CH2]CC(Cl)C(=O)OC	329.8
C-C	C#CCC[CH2] + COC(=O)[CH]Cl	347.4
C-C	C#CCCC[CH]Cl + CO[C]=O	366.3
C-O	C#CCCCC(Cl)C([O])=O + [CH3]	369.5
C-H	C#C[CH]CCC(Cl)C(=O)OC + [H]	371.0
C-H	C#CCCC[C](Cl)C(=O)OC + [H]	375.2
C-C	C#CC[CH2] + [CH2]C(Cl)C(=O)OC	379.3
C-H	C#CCC[CH]C(Cl)C(=O)OC + [H]	411.4
C-H	C#CC[CH]CC(Cl)C(=O)OC + [H]	416.8
C-O	C#CCCCC(Cl)[C]=O + C[O]	421.3
C-C	[C]#C + [CH2]CCC(Cl)C(=O)OC	525.7
C-H	[C]#CCCCC(Cl)C(=O)OC + [H]	557.2

**C#CCCCC(Cl)CC#C**

bond	radicals formed	bond dissociation enthalpy (kJ/mol)
C-C	C#CCCC[CH]Cl + C#C[CH2]	321.7
C-C	C#C[CH2] + C#CCC(Cl)C[CH2]	330.6
C-Cl	C#CC[CH]CCCC#C + [Cl]	361.4
C-H	C#C[CH]CCC(Cl)CC#C + [H]	373.1
C-H	C#C[CH]C(Cl)CCCC#C + [H]	375.6
C-C	C#CCC[CH2] + C#CC[CH]Cl	376.2
C-C	C#CC[CH2] + C#CCC([CH2])Cl	380.6
C-H	C#CCCC[C](Cl)CC#C + [H]	408.5
C-H	C#CCC[CH]C(Cl)CC#C + [H]	416.0
C-H	C#CC[CH]CC(Cl)CC#C + [H]	421.9
C-C	C#CCCCC([CH2])Cl + [C]#C	521.6
C-C	[C]#C + C#CCC(Cl)CC[CH2]	524.9
C-H	[C]#CCCCC(Cl)CC#C + [H]	557.0
C-H	[C]#CCC(Cl)CCCC#C + [H]	558.7

**C=CC(Cl)CC**

bond	radicals formed	bond dissociation enthalpy (kJ/mol)
C-Cl	C=C[CH]CC + [Cl]	298.4
C-C	C=C[CH]Cl + [CH2]C	311.0
C-H	C=C[C](Cl)CC + [H]	350.7
C-C	[CH2]C(Cl)C=C + [CH3]	376.1
C-H	C=CC(Cl)[CH]C + [H]	409.4
C-C	[CH]=C + CC[CH]Cl	412.4
C-H	[CH2]CC(Cl)C=C + [H]	425.9
C-H	C=[C]C(Cl)CC + [H]	452.0
C-H	[CH]=CC(Cl)CC + [H]	466.6

**C=CCC(Cl)CCC(C)=O**

bond	radicals formed	bond dissociation enthalpy (kJ/mol)
C-C	[CH2]C=C + CC(=O)CC[CH]Cl	310.7
C-C	[CH2]CC(Cl)CC=C + C[C]=O	356.1
C-C	[CH2]C(Cl)CC=C + [CH2]C(C)=O	356.9
C-C	C=CCC(Cl)CC[C]=O + [CH3]	357.0
C-H	C=C[CH]C(Cl)CCC(C)=O + [H]	357.4
C-Cl	C=CC[CH]CCC(C)=O + [Cl]	363.7
C-C	C=CC[CH]Cl + [CH2]CC(C)=O	376.2
C-H	C=CCC(Cl)C[CH]C(C)=O + [H]	387.8
C-H	[CH2]C(=O)CCC(Cl)CC=C + [H]	403.4
C-H	C=CC[C](Cl)CCC(C)=O + [H]	404.9
C-H	C=CCC(Cl)[CH]CC(C)=O + [H]	416.7
C-C	[CH]=C + [CH2]C(Cl)CCC(C)=O	419.5
C-H	C=[C]CC(Cl)CCC(C)=O + [H]	454.1
C-H	[CH]=CCC(Cl)CCC(C)=O + [H]	465.7

**C=CCC(Cl)CCC(F)(F)F**

bond	radicals formed	bond dissociation enthalpy (kJ/mol)
C-C	[CH2]C=C + FC(F)(F)CC[CH]Cl	310.2
C-Cl	C=CC[CH]CCC(F)(F)F + [Cl]	358.7
C-H	C=C[CH]C(Cl)CCC(F)(F)F + [H]	361.0
C-C	C=CC[CH]Cl + [CH2]CC(F)(F)F	373.9
C-C	[CH2]C(Cl)CC=C + [CH2]C(F)(F)F	388.6
C-H	C=CC[C](Cl)CCC(F)(F)F + [H]	404.1
C-H	C=CCC(Cl)[CH]CC(F)(F)F + [H]	415.9
C-C	[CH]=C + [CH2]C(Cl)CCC(F)(F)F	419.8
C-C	[CH2]CC(Cl)CC=C + F[C](F)F	425.2
C-H	C=CCC(Cl)C[CH]C(F)(F)F + [H]	428.8
C-H	C=[C]CC(Cl)CCC(F)(F)F + [H]	452.5
C-H	[CH]=CCC(Cl)CCC(F)(F)F + [H]	465.1
C-F	C=CCC(Cl)CC[C](F)F + [F]	534.6